Bond lengths and angles, calculated (gas phase, atoms numbered as in the SMILES, hydrogens last):

CN1CC[C@@]2(C(=O)[C@@H](C(=O)Nc3ncsn3)C(C)(C)C)CCC[C@H]12

| bond | length (Å) |
| --- | --- |
| C1-N2 | 1.448 |
| N2-C3 | 1.479 |
| C3-C4 | 1.558 |
| C4-C5 | 1.537 |
| C5-C6 | 1.534 |
| C6=O7 | 1.218 |
| C6-C8 | 1.524 |
| C8-C9 | 1.532 |
| C9=O10 | 1.209 |
| C9-N11 | 1.378 |
| N11-C12 | 1.381 |
| C12:N13 | 1.374 |
| N13:C14 | 1.305 |
| C14:S15 | 1.702 |
| S15:N16 | 1.647 |
| C8-C17 | 1.564 |
| C17-C18 | 1.530 |
| C17-C19 | 1.528 |
| C17-C20 | 1.529 |
| C5-C21 | 1.529 |
| C21-C22 | 1.562 |
| C22-C23 | 1.559 |
| C23-C24 | 1.513 |
| C24-N2 | 1.445 |
| C24-C5 | 1.530 |
| N16:C12 | 1.312 |
| C1-H25 | 1.089 |
| C1-H26 | 1.101 |
| C1-H27 | 1.089 |
| C3-H28 | 1.098 |
| C3-H29 | 1.090 |
| C4-H30 | 1.089 |
| C4-H31 | 1.088 |
| C8-H32 | 1.084 |
| N11-H33 | 1.010 |
| C14-H34 | 1.079 |
| C18-H35 | 1.091 |
| C18-H36 | 1.091 |
| C18-H37 | 1.089 |
| C19-H38 | 1.091 |
| C19-H39 | 1.088 |
| C19-H40 | 1.090 |
| C20-H41 | 1.091 |
| C20-H42 | 1.091 |
| C20-H43 | 1.089 |
| C21-H44 | 1.087 |
| C21-H45 | 1.090 |
| C22-H46 | 1.089 |
| C22-H47 | 1.086 |
| C23-H48 | 1.089 |
| C23-H49 | 1.089 |
| C24-H50 | 1.110 |

| angle | value (degrees) |
| --- | --- |
| C1-N2-C3 | 112.3 |
| C1-N2-C24 | 113.8 |
| C3-N2-C24 | 101.7 |
| N2-C3-C4 | 106.2 |
| C3-C4-C5 | 103.8 |
| C4-C5-C6 | 111.8 |
| C4-C5-C21 | 123.9 |
| C4-C5-C24 | 99.5 |
| C6-C5-C21 | 108.8 |
| C6-C5-C24 | 111.9 |
| C21-C5-C24 | 99.5 |
| C5-C6-O7 | 120.1 |
| C5-C6-C8 | 120.1 |
| O7-C6-C8 | 119.6 |

CN1CC[C@@]2(C(=O)[C@H](C(=O)Nc3ncsn3)C(C)(C)C)CCC[C@@H]12

| bond | length (Å) |
| --- | --- |
| C1-N2 | 1.456 |
| N2-C3 | 1.461 |
| C3-C4 | 1.527 |
| C4-C5 | 1.550 |
| C5-C6 | 1.531 |
| C6=O7 | 1.208 |
| C6-C8 | 1.535 |
| C8-C9 | 1.527 |
| C9=O10 | 1.206 |
| C9-N11 | 1.392 |
| N11-C12 | 1.386 |
| C12:N13 | 1.366 |
| N13:C14 | 1.304 |
| C14:S15 | 1.705 |
| S15:N16 | 1.646 |
| C8-C17 | 1.556 |
| C17-C18 | 1.528 |
| C17-C19 | 1.529 |
| C17-C20 | 1.530 |
| C5-C21 | 1.539 |
| C21-C22 | 1.527 |
| C22-C23 | 1.525 |
| C23-C24 | 1.536 |
| C24-N2 | 1.464 |
| C24-C5 | 1.567 |
| N16:C12 | 1.317 |
| C1-H25 | 1.097 |
| C1-H26 | 1.089 |
| C1-H27 | 1.089 |
| C3-H28 | 1.090 |
| C3-H29 | 1.100 |
| C4-H30 | 1.088 |
| C4-H31 | 1.088 |
| C8-H32 | 1.090 |
| N11-H33 | 1.019 |
| C14-H34 | 1.079 |
| C18-H35 | 1.087 |
| C18-H36 | 1.086 |
| C18-H37 | 1.092 |
| C19-H38 | 1.090 |
| C19-H39 | 1.092 |
| C19-H40 | 1.090 |
| C20-H41 | 1.090 |
| C20-H42 | 1.091 |
| C20-H43 | 1.092 |
| C21-H44 | 1.087 |
| C21-H45 | 1.092 |
| C22-H46 | 1.089 |
| C22-H47 | 1.092 |
| C23-H48 | 1.089 |
| C23-H49 | 1.093 |
| C24-H50 | 1.093 |

| angle | value (degrees) |
| --- | --- |
| C1-N2-C3 | 113.2 |
| C1-N2-C24 | 114.3 |
| C3-N2-C24 | 105.3 |
| N2-C3-C4 | 103.7 |
| C3-C4-C5 | 104.6 |
| C4-C5-C6 | 112.4 |
| C4-C5-C21 | 113.8 |
| C4-C5-C24 | 103.9 |
| C6-C5-C21 | 111.6 |
| C6-C5-C24 | 109.4 |
| C21-C5-C24 | 105.1 |
| C5-C6-O7 | 121.6 |
| C5-C6-C8 | 116.6 |
| O7-C6-C8 | 121.7 |

CN1CC[C@@]2(C(=O)[C@H](C(=O)Nc3ncsn3)C(C)(C)C)CCC[C@H]12

| bond | length (Å) |
| --- | --- |
| C1-N2 | 1.446 |
| N2-C3 | 1.476 |
| C3-C4 | 1.562 |
| C4-C5 | 1.532 |
| C5-C6 | 1.531 |
| C6=O7 | 1.219 |
| C6-C8 | 1.525 |
| C8-C9 | 1.531 |
| C9=O10 | 1.208 |
| C9-N11 | 1.377 |
| N11-C12 | 1.377 |
| C12:N13 | 1.375 |
| N13:C14 | 1.305 |
| C14:S15 | 1.702 |
| S15:N16 | 1.648 |
| C8-C17 | 1.563 |
| C17-C18 | 1.529 |
| C17-C19 | 1.530 |
| C17-C20 | 1.528 |
| C5-C21 | 1.529 |
| C21-C22 | 1.563 |
| C22-C23 | 1.557 |
| C23-C24 | 1.511 |
| C24-N2 | 1.443 |
| C24-C5 | 1.535 |
| N16:C12 | 1.312 |
| C1-H25 | 1.089 |
| C1-H26 | 1.089 |
| C1-H27 | 1.101 |
| C3-H28 | 1.098 |
| C3-H29 | 1.090 |
| C4-H30 | 1.088 |
| C4-H31 | 1.089 |
| C8-H32 | 1.085 |
| N11-H33 | 1.010 |
| C14-H34 | 1.079 |
| C18-H35 | 1.091 |
| C18-H36 | 1.089 |
| C18-H37 | 1.091 |
| C19-H38 | 1.090 |
| C19-H39 | 1.090 |
| C19-H40 | 1.092 |
| C20-H41 | 1.088 |
| C20-H42 | 1.090 |
| C20-H43 | 1.091 |
| C21-H44 | 1.090 |
| C21-H45 | 1.088 |
| C22-H46 | 1.089 |
| C22-H47 | 1.086 |
| C23-H48 | 1.088 |
| C23-H49 | 1.089 |
| C24-H50 | 1.110 |

| angle | value (degrees) |
| --- | --- |
| C1-N2-C3 | 113.1 |
| C1-N2-C24 | 115.9 |
| C3-N2-C24 | 102.2 |
| N2-C3-C4 | 105.6 |
| C3-C4-C5 | 103.0 |
| C4-C5-C6 | 112.9 |
| C4-C5-C21 | 124.5 |
| C4-C5-C24 | 98.7 |
| C6-C5-C21 | 109.6 |
| C6-C5-C24 | 108.0 |
| C21-C5-C24 | 100.4 |
| C5-C6-O7 | 119.4 |
| C5-C6-C8 | 121.2 |
| O7-C6-C8 | 119.4 |